## Conformers (calculated, gas phase, atoms numbered as in the SMILES, hydrogens last, ±0.1 kcal/mol)

### C/C=C(/C1CC1)[C@H]1CO1

conformer: shape, ΔE (kcal/mol)
1: C2-C3-C4-C5 21°; C2-C3-C7-C8 61°, 0.00
2: C2-C3-C4-C5 -99°; C2-C3-C7-C8 -103°, 0.18
3: C2-C3-C4-C5 27°; C2-C3-C7-C8 -98°, 0.69

### C/C=C(\C1CC1)[C@H]1CO1

1: C2-C3-C4-C5 57°; C2-C3-C7-C8 -71°, 0.00
2: C2-C3-C4-C5 -122°; C2-C3-C7-C8 46°, 0.29
3: C2-C3-C4-C5 -131°; C2-C3-C7-C8 34°, 1.11

### CC(C)(C)[C@H]1CCC[C@@H](Cl)C1

1: C1-C2-C5-C6 176°; C2 on C5 equatorial; Cl10 on C9 equatorial, 0.00
2: C1-C2-C5-C6 -54°, 6.01
3: C1-C2-C5-C6 78°; C2 on C5 axial; Cl10 on C9 axial, 7.26

### NN[C@]12CCCN[C@@H]1CCc1nnccc1N2

1: H18-N1-N2-C3 -84°; N1-N2-C3-C4 -64°; N2 on C3 axial; N17 on C3 equatorial; C9 on C8 equatorial, 0.00
2: H18-N1-N2-C3 84°; N1-N2-C3-C4 -69°; N2 on C3 axial; N17 on C3 equatorial; C9 on C8 equatorial, 0.74
3: H18-N1-N2-C3 147°; N1-N2-C3-C4 -70°, 5.27
4: H18-N1-N2-C3 -95°; N1-N2-C3-C4 -63°, 6.30
5: H18-N1-N2-C3 156°; N1-N2-C3-C4 179°; N2 on C3 axial; N17 on C3 equatorial; C9 on C8 equatorial, 6.32

### FC(F)(F)O[C@H]1CCO[C@](S)(S[C@H]2CCCCCN2)S1

1: F1-C2-O5-C6 -64°; C2-O5-C6-C7 141°; O9-C10-S11-H26 -61°; O9-C10-S12-C13 -52°; C10-S12-C13-C14 95°; O5 on C6 axial; S11 on C10 axial; S12 on C10 equatorial, 0.00
2: F1-C2-O5-C6 -178°; C2-O5-C6-C7 111°; O9-C10-S11-H26 111°; O9-C10-S12-C13 -51°; C10-S12-C13-C14 143°; O5 on C6 axial; S11 on C10 axial; S12 on C10 equatorial, 0.12
3: F1-C2-O5-C6 57°; C2-O5-C6-C7 136°; O9-C10-S11-H26 109°; O9-C10-S12-C13 -51°; C10-S12-C13-C14 110°; O5 on C6 axial; S11 on C10 axial; S12 on C10 equatorial, 0.56
4: F1-C2-O5-C6 -64°; C2-O5-C6-C7 143°; O9-C10-S11-H26 -61°; O9-C10-S12-C13 -179°; C10-S12-C13-C14 102°; O5 on C6 axial; S11 on C10 axial; S12 on C10 equatorial, 1.24
5: F1-C2-O5-C6 40°; C2-O5-C6-C7 68°; O9-C10-S11-H26 -62°; O9-C10-S12-C13 -51°; C10-S12-C13-C14 95°; O5 on C6 axial; S11 on C10 axial; S12 on C10 equatorial, 1.43

### FC(F)(F)O[C@H]1CCO[C@](S)(S[C@@H]2CCCCCN2)S1

1: F1-C2-O5-C6 -63°; C2-O5-C6-C7 142°; O9-C10-S11-H26 -75°; O9-C10-S12-C13 -174°; C10-S12-C13-C14 -145°, 0.00
2: F1-C2-O5-C6 54°; C2-O5-C6-C7 145°; O9-C10-S11-H26 -55°; O9-C10-S12-C13 -49°; C10-S12-C13-C14 -145°, 3.84
3: F1-C2-O5-C6 -63°; C2-O5-C6-C7 139°; O9-C10-S11-H26 -178°; O9-C10-S12-C13 52°; C10-S12-C13-C14 -149°, 4.09
4: F1-C2-O5-C6 55°; C2-O5-C6-C7 140°; O9-C10-S11-H26 -76°; O9-C10-S12-C13 59°; C10-S12-C13-C14 -151°; O5 on C6 axial; S11 on C10 axial; S12 on C10 equatorial, 4.57
5: F1-C2-O5-C6 -62°; C2-O5-C6-C7 138°; O9-C10-S11-H26 -96°; O9-C10-S12-C13 60°; C10-S12-C13-C14 -149°, 4.84